Reaction energies, calculated (gas phase, 298.15 K, ±0.7 kcal/mol)

reaction: ΔH (kcal/mol); ΔG (kcal/mol)
- CC(=O)NC1CC(C(C)=O)CO1 + C ⇌ CC + CC(=O)C1COC(NC=O)C1: 10.1; 9.5
- CC(=O)NC1CC(C(C)C)CO1 + C ⇌ CC(=O)NC1CC(C)CO1 + CCC: 4.4; 2.4
- CC(=O)NC1CC(C(F)(F)F)CO1 + ClCl ⇌ CC(=O)NC1CC(C(F)(F)F)C(Cl)O1 + Cl: -31.4; -31.4